Calculated bond dissociation enthalpies of C#Cc1nccc(CC)n1 (gas phase, 298.15 K, machine-learned potential, ±2 kJ/mol)

bond: radicals formed; bond dissociation enthalpy (kJ/mol)
- C-C: [C]#C + CCc1ccn[c]n1; 555.3
- C-C: C#Cc1n[c]ccn1 + ethyl radical, [CH2]C; 416.6
- C-C: C#Cc1nccc([CH2])n1 + methyl radical, [CH3]; 336.1
- C-H: [C]#Cc1nccc(CC)n1 + hydrogen atom, [H]; 559.8
- C-H: C#Cc1n[c]cc(CC)n1 + hydrogen atom, [H]; 446.6
- C-H: C#Cc1nc[c]c(CC)n1 + hydrogen atom, [H]; 478.4
- C-H: C#Cc1nccc([CH]C)n1 + hydrogen atom, [H]; 368.5
- C-H: C#Cc1nccc(C[CH2])n1 + hydrogen atom, [H]; 426.9